# Computed geometry (gas phase, Å, at the energy minimum)

23
C10H10BrNO
H -1.435 2.478 3.297
H 1.269 -1.210 1.984
H 2.183 -1.066 -3.123
C 0.021 0.326 1.103
H -1.058 -1.166 -0.985
O -0.084 -2.048 -3.420
H 2.110 -1.049 -1.389
C -0.119 1.089 -0.060
C 0.429 -1.752 -2.361
Br -0.905 3.349 -1.577
C -1.069 2.090 2.357
C -0.445 0.851 2.313
C -0.737 2.330 0.004
H 0.277 0.739 -1.003
C 0.667 -0.998 1.108
H -1.704 3.810 1.219
H -0.837 -2.896 -1.142
H -0.326 0.275 3.220
C -0.304 -1.952 -1.039
C -1.224 2.843 1.197
H 1.089 -2.891 0.378
C 0.544 -1.972 0.194
N 1.658 -1.178 -2.275

Structure: NC(=O)C/C=C\c1cccc(Br)c1

19
C5H8N4O2
C 1.502 0.192 1.620
H -1.468 2.016 -2.243
O 0.998 -3.312 1.851
N 0.233 -1.172 0.316
H 2.147 0.611 2.367
H -1.041 -1.493 -1.771
H -1.809 -0.219 -2.740
C -0.997 1.836 -1.280
H 0.978 1.918 0.499
N -0.550 0.459 -1.240
C 0.141 0.062 -0.124
N 0.879 0.931 0.639
C 1.080 -1.079 1.382
H -1.719 2.071 -0.489
O 2.227 -2.020 3.096
C -1.510 -0.515 -1.738
N 1.457 -2.227 2.161
H -2.396 -0.578 -1.099
H -0.152 2.520 -1.206

Structure: CN(C)c1nc([N+](=O)[O-])c[nH]1

24
C6H11BF2O4
C -0.867 -1.023 1.639
H -1.211 3.097 0.759
H 0.938 -0.676 -2.523
H -1.897 -0.951 1.305
H 1.670 -1.954 -0.702
H 0.873 2.355 -0.290
H -2.079 1.674 0.143
C -0.015 0.165 1.241
C -0.022 1.779 -0.523
H -0.323 1.990 -1.549
O 0.012 -0.934 -2.496
F -0.853 -1.153 2.987
C -1.112 2.050 0.489
C 0.304 0.292 -0.272
O -0.693 1.342 1.653
H 2.222 -1.325 0.855
F -0.322 -2.168 1.129
B -0.551 -0.547 -1.323
O -1.880 -0.751 -1.114
H 0.920 0.096 1.800
H -2.297 -1.184 -1.863
H 3.254 -1.154 -0.576
C 2.228 -1.148 -0.221
O 1.702 0.130 -0.547

Structure: CO[C@]1(B(O)O)CCO[C@H]1C(F)F

24
C6H11BF2O4
H -0.874 -2.818 1.207
O 2.431 1.588 -0.145
C -0.997 -1.760 0.996
H -1.743 -1.626 0.213
C -1.700 1.269 0.512
H 2.367 -1.427 0.758
C -0.169 -0.658 -2.119
H -1.909 2.328 0.361
O 0.282 -1.289 0.601
O -1.645 0.611 -0.756
F -0.749 -0.259 -3.275
C -0.280 0.426 -1.078
B 1.993 0.351 0.208
H 0.219 1.997 1.228
O 2.861 -0.626 0.554
F 1.151 -0.863 -2.378
C 0.422 0.095 0.242
H -0.615 -1.603 -1.819
H 0.154 1.341 -1.500
H -0.395 0.656 2.187
C -0.328 1.058 1.179
H -1.344 -1.262 1.903
H -2.521 0.826 1.072
H 3.388 1.644 -0.149

Structure: CO[C@]1(B(O)O)CCO[C@@H]1C(F)F

23
C7H11F3O2
C -0.051 -0.808 0.736
O -1.751 -0.435 -2.037
C 0.472 2.222 0.534
F -0.029 2.437 1.759
H -1.629 0.517 1.160
H -3.012 0.318 -0.676
H 2.120 -2.428 1.150
F 1.628 1.550 0.707
H -0.876 -0.847 -2.055
H -2.476 -1.319 -0.306
H 0.450 -0.452 1.636
C 2.308 -1.717 0.345
O 0.826 -1.256 -1.450
H -0.578 -1.721 1.032
H -1.285 2.180 -0.605
H 2.819 -0.859 0.784
C -1.085 0.222 0.259
C -2.147 -0.346 -0.690
H 2.930 -2.167 -0.421
C 1.010 -1.250 -0.248
H 0.043 1.259 -1.282
C -0.484 1.484 -0.358
F 0.796 3.414 0.026

Structure: CC(=O)C[C@H](CO)CC(F)(F)F